**Acidities, computed (gas phase, 298.15 K, ±3 kJ/mol)**

**O=c1cc(-c2ccc([N+](=O)[O-])cc2)cc[nH]1**

| ion formed | atom | deprotonation enthalpy (kJ/mol) |
| --- | --- | --- |
| O=c1cc(-c2ccc([N+](=O)[O-])cc2)cc[n-]1 | N | 1409 |

**N#Cc1cccc2cc(C(N)=O)[nH]c12**

| ion formed | atom | deprotonation enthalpy (kJ/mol) |
| --- | --- | --- |
| N#Cc1cccc2cc(C(N)=O)[n-]c12 | N | 1375 |
| N#Cc1cccc2cc(C([NH-])=O)[nH]c12 | N | 1432 |

**N#CCNS(=O)(=O)c1cccc(C(N)=O)c1**

| ion formed | atom | deprotonation enthalpy (kJ/mol) |
| --- | --- | --- |
| N#CC[N-]S(=O)(=O)c1cccc(C(N)=O)c1 | N | 1355 |
| N#C[CH-]NS(=O)(=O)c1cccc(C(N)=O)c1 | C | 1423 |
| N#CCNS(=O)(=O)c1cccc(C([NH-])=O)c1 | N | 1433 |